Electron affinities of radicals, calculated (gas phase, 298.15 K, machine-learned potential, ±2 kJ/mol)

| radical | anion | electron affinity (kJ/mol) |
| --- | --- | --- |
| [CH2]C(=O)NCC=CCCO | [CH2-]C(=O)NCC=CCCO | 186 |
| CC(=O)[N]CC=CCCO | CC(=O)[N-]CC=CCCO | 300 |